**Reaction energies (calculated, isolated molecules, 298.15 K, machine-learned potential, ±0.5 kcal/mol)**

reaction: type, ΔH (kcal/mol), ΔG (kcal/mol)
COC(=O)CC(=S)S + C ⇌ CC(=S)S + COC(C)=O: exchange of groups with methane, -0.5, -4.1
COC(=O)CC(=S)S + ClCl ⇌ O=C(CC(=S)S)OCCl + Cl: chlorination of a saturated carbon, -27.3, -26.6
COC(=O)CC(=S)S + C ⇌ CCC(=O)OC + S=CS: exchange of groups with methane, 4.2, 1.7
COC(=O)CC(=S)S + O ⇌ CO + O=C(O)CC(=S)S: hydrolysis of the C(=O)-O bond, 5.9, 4.3
COC(=O)CC=S + C ⇌ CCC=S + COC=O: exchange of groups with methane, 7.7, 5.9
COC(=O)CC=S + O ⇌ CO + O=C(O)CC=S: hydrolysis of the C(=O)-O bond, 5.2, 3.9
COC(=O)CC=S + ClCl ⇌ O=C(CC=S)OCCl + Cl: chlorination of a saturated carbon, -27.8, -26.9
COC(=O)CC=S + C ⇌ C=S + CCC(=O)OC: exchange of groups with methane, 6.0, 4.8
COC(=S)CBr + ClCl ⇌ S=C(CBr)OCCl + Cl: chlorination of a saturated carbon, -27.0, -26.4
COC(=S)CBr + N ⇌ COC(=S)CN + Br: exchange of bromine for amino, 2.8, 3.2
COC(=S)CBr + ClCl ⇌ COC(=S)C(Cl)Br + Cl: chlorination of a saturated carbon, -23.9, -23.2
COC(=S)CBr + C ⇌ CBr + COC(C)=S: exchange of groups with methane, 0.3, -1.2